**Vibrations of CN[C@H]([C@H]1CCCCS1)[C@H](O)S[C@]1(S(N)(=O)=O)CCSCN1, C12H25N3O3S4, computed (isolated molecules, harmonic)**

Harmonic vibrations (cm^-1): 7, 22, 36, 50, 60, 75, 81, 86, 105, 136, 149, 168, 184, 190, 200, 215, 222, 240, 258, 270, 277, 298, 311, 327, 339, 376, 380, 396, 400, 416, 435, 448, 475, 486, 505, 522, 538, 555, 591, 609, 647, 651, 677, 688, 700, 708, 769, 791, 808, 824, 853, 866, 883, 896, 897, 911, 946, 950, 978, 1010, 1016, 1030, 1038, 1044, 1072, 1084, 1087, 1097, 1104, 1121, 1138, 1153, 1165, 1173, 1192, 1194, 1215, 1217, 1223, 1257, 1271, 1273, 1279, 1298, 1319, 1322, 1328, 1331, 1344, 1356, 1370, 1375, 1379, 1383, 1395, 1398, 1460, 1469, 1470, 1472, 1475, 1478, 1486, 1493, 1499, 1502, 1507, 1525, 1529, 1574, 2998, 3007, 3016, 3024, 3027, 3032, 3038, 3048, 3051, 3073, 3073, 3079, 3086, 3089, 3103, 3109, 3120, 3124, 3133, 3133, 3488, 3507, 3538, 3576, 3658
Zero-point energy: 1028.8 kJ/mol
Entropy at 298.15 K (vibrations below 60 cm^-1 counted as 60): 686.5 J/(mol K)
Rotational constants (GHz): 0.324, 0.134, 0.112